## Enthalpies of isomers (calculated, isolated molecules, 298.15 K, from a machine-learned potential, ±0.7 kcal/mol)

### C7H12N2OS

{"isomer": "CN(/C=C/[S@](C)=O)CCC#N", "delta_h_relative_to_the_lowest_isomer_listed_kcal_per_mol": 52.4}
{"isomer": "C=C(C)[C@](N)(C#N)C[S@](C)=O", "delta_h_relative_to_the_lowest_isomer_listed_kcal_per_mol": 46.0}
{"isomer": "CC(C)c1cc([S@](C)=O)n[nH]1", "delta_h_relative_to_the_lowest_isomer_listed_kcal_per_mol": 37.8}
{"isomer": "C[C@H](CCCO)c1cnns1", "delta_h_relative_to_the_lowest_isomer_listed_kcal_per_mol": 33.6}
{"isomer": "C=C[C@H](NC(C)=O)S/C=C\\N", "delta_h_relative_to_the_lowest_isomer_listed_kcal_per_mol": 23.0}
{"isomer": "CS[C@](N)(C#N)CCC(C)=O", "delta_h_relative_to_the_lowest_isomer_listed_kcal_per_mol": 16.6}
{"isomer": "CSc1ncc(O)n1C(C)C", "delta_h_relative_to_the_lowest_isomer_listed_kcal_per_mol": 15.5}
{"isomer": "C=C(C)NC(=S)NCC(C)=O", "delta_h_relative_to_the_lowest_isomer_listed_kcal_per_mol": 14.7}
{"isomer": "CC(C)(C)Nc1csnc1O", "delta_h_relative_to_the_lowest_isomer_listed_kcal_per_mol": 10.4}
{"isomer": "NC[C@](N)(O)Cc1cccs1", "delta_h_relative_to_the_lowest_isomer_listed_kcal_per_mol": 8.6}
{"isomer": "CC(=O)NC(=S)NC1CCC1", "delta_h_relative_to_the_lowest_isomer_listed_kcal_per_mol": 7.3}
{"isomer": "NC(=O)[C@H]1CS[C@@H]2CNC[C@@H]21", "delta_h_relative_to_the_lowest_isomer_listed_kcal_per_mol": 0.0}

### C13H22N2O4

{"isomer": "CO[C@]12NCC[C@]13C[C@@](O)(C(C)(C)C[N+](=O)[O-])C[C@@H]32", "delta_h_relative_to_the_lowest_isomer_listed_kcal_per_mol": 107.8}
{"isomer": "CC(=O)[C@H]1CC[C@H]2N[C@](CCO)([N+](=O)[O-])CC[C@@H]2C1", "delta_h_relative_to_the_lowest_isomer_listed_kcal_per_mol": 67.2}
{"isomer": "COC(=O)[C@]1(N)[C@H]2[C@@H](C(=O)O)CCC[C@H]2N1C(C)C", "delta_h_relative_to_the_lowest_isomer_listed_kcal_per_mol": 16.0}
{"isomer": "COC(=O)[C@]12CCCC[C@@]1(NC(=O)CO)NCCC2", "delta_h_relative_to_the_lowest_isomer_listed_kcal_per_mol": 0.0}